# Calculated electron affinities of radicals (gas phase, 298.15 K, ±0.02 eV)

radical: anion | electron affinity (eV)
CC(=O)OCC(=N)C[NH]: CC(=O)OCC(=N)C[NH-] | 1.387
CC([CH]C#N)C(F)(F)F: CC([CH-]C#N)C(F)(F)F | 1.926
C#C[CH]C(=O)NCCc1ccccc1: C#C[CH-]C(=O)NCCc1ccccc1 | 2.074
[CH2]C(=O)OCC(=N)CN: [CH2-]C(=O)OCC(=N)CN | 2.158
O=C([CH]Oc1ccccc1)C=CO: O=C(C=CO)[CH-]Oc1ccccc1 | 2.179
[CH2]S(=O)C1C(=O)NC1OC(F)(F)F: [CH2-]S(=O)C1C(=O)NC1OC(F)(F)F | 2.324
C=CC1=C(Cl)C=C[N]1: C=Cc1[n-]ccc1Cl | 2.473
CC(=O)[CH]C(O)C=CC(C)=O: CC(=O)C=CC(O)[CH-]C(C)=O | 2.567
[CH2]C(=O)C=CC(O)CC(C)=O: [CH2-]C(=O)C=CC(O)CC(C)=O | 2.684
[CH2]C(=O)CC(O)C=CC(C)=O: [CH2-]C(=O)CC(O)C=CC(C)=O | 2.688
CC(=O)C=CC([O])CC(C)=O: CC(=O)C=CC([O-])CC(C)=O | 2.969
C#CCC(=O)[N]CCc1ccccc1: C#CCC(=O)[N-]CCc1ccccc1 | 3.056
[O]C=CC(=O)COc1ccccc1: O=C(C=C[O-])COc1ccccc1 | 3.177
CS(=O)[C]1C(=O)NC1OC(F)(F)F: CS(=O)[C-]1C(=O)NC1OC(F)(F)F | 3.186
[C]#CCC(=O)NCCc1ccccc1: [C-]#CCC(=O)NCCc1ccccc1 | 3.555
CS(=O)C1C(=O)[N]C1OC(F)(F)F: CS(=O)C1C(=O)[N-]C1OC(F)(F)F | 3.995